Calculated positions (Å) and forces (eV/Å, ±0.009), one bond to hydrogen stretched or pressed. Atoms in the order of the SMILES, hydrogens last

molecule	bond	relaxed length (Å)	length (Å)	force on H, away from its neighbour (eV/Å)	energy above the relaxed shape (eV)
C=CO[C@H](/C=C\NC(C)=O)c1ccc(C)cc1	C15–H30	1.088	1.001	3.757	0.151
C=C[C@H](CF)S/C=C\C#N	C4–H16	1.087	1.414	-4.494	0.992
N#CC[C@H]1N[C@@H]1[N+](=O)[O-]	C4–H12	1.082	1.190	-2.744	0.164

C=CO[C@H](/C=C\NC(C)=O)c1ccc(C)cc1:

Positions:
C1 0.118 3.806 0.819
C2 -0.066 3.042 -0.256
O3 -0.280 1.698 -0.308
C4 -0.434 1.014 0.954
C5 0.869 0.838 1.679
C6 2.075 0.692 1.121
N7 2.326 0.697 -0.245
C8 3.588 0.523 -0.757
C9 3.678 0.642 -2.257
O10 4.556 0.313 -0.054
C11 -1.148 -0.278 0.632
C12 -0.467 -1.477 0.446
C13 -1.158 -2.630 0.088
C14 -2.541 -2.617 -0.083
C15 -3.287 -3.873 -0.434
C16 -3.218 -1.412 0.107
C17 -2.531 -0.258 0.460
H18 0.158 3.423 1.826
H19 0.258 4.864 0.669
H20 -0.066 3.453 -1.255
H21 -1.100 1.627 1.569
H22 0.814 0.801 2.758
H23 2.965 0.554 1.717
H24 1.555 0.882 -0.864
H25 3.960 1.664 -2.510
H26 2.735 0.409 -2.748
H27 4.456 -0.025 -2.614
H28 0.605 -1.512 0.583
H29 -0.613 -3.553 -0.057
H30 -4.135 -3.664 -0.924
H31 -2.681 -4.527 -1.059
H32 -3.553 -4.429 0.466
H33 -4.292 -1.379 -0.024
H34 -3.070 0.671 0.595

Forces:
C1 0.013 0.021 0.035
C2 -0.008 -0.046 -0.037
O3 0.002 0.039 0.005
C4 -0.026 0.019 0.007
C5 -0.011 -0.012 0.001
C6 0.003 0.009 0.008
N7 0.022 -0.013 -0.016
C8 0.024 0.003 0.009
C9 -0.007 -0.001 0.003
O10 -0.026 0.004 -0.008
C11 -0.004 -0.006 -0.005
C12 -0.032 -0.023 -0.013
C13 -0.004 0.025 0.010
C14 0.085 -0.009 0.037
C15 3.015 -0.781 1.715
C16 0.013 -0.030 -0.002
C17 0.006 0.003 -0.006
H18 -0.005 -0.003 -0.003
H19 -0.003 0.005 0.003
H20 -0.003 -0.005 -0.001
H21 0.019 -0.013 -0.009
H22 -0.002 0.003 0.008
H23 0.004 -0.001 -0.004
H24 -0.002 0.000 -0.002
H25 0.000 -0.010 0.005
H26 0.001 0.004 -0.005
H27 0.001 0.004 0.001
H28 0.021 0.004 0.006
H29 -0.005 0.001 0.001
H30 -3.175 0.800 -1.843
H31 0.032 0.006 0.059
H32 0.067 -0.016 0.034
H33 -0.010 0.012 0.006
H34 -0.004 0.004 0.000

C=C[C@H](CF)S/C=C\C#N:

Positions:
C1 -2.442 0.446 -0.226
C2 -1.726 -0.577 0.238
C3 -0.555 -0.467 1.162
C4 -0.244 0.925 1.675
F5 -1.309 1.403 2.421
S6 0.957 -1.159 0.404
C7 1.036 -0.228 -1.058
C8 2.105 -0.196 -1.871
C9 3.309 -0.901 -1.578
N10 4.286 -1.475 -1.336
H11 -2.248 1.467 0.069
H12 -3.269 0.274 -0.899
H13 -1.973 -1.587 -0.068
H14 -0.705 -1.128 2.018
H15 -0.068 1.619 0.853
H16 0.897 0.892 2.509
H17 0.140 0.315 -1.329
H18 2.072 0.369 -2.790

Forces:
C1 -0.016 0.001 -0.011
C2 -0.050 0.061 -0.030
C3 0.298 -0.012 0.261
C4 2.700 -0.054 2.471
F5 0.414 -0.139 -0.153
S6 -0.014 -0.014 -0.035
C7 -0.016 -0.011 0.023
C8 0.031 -0.014 0.013
C9 -0.059 0.036 -0.014
N10 0.040 -0.025 0.011
H11 -0.004 0.011 -0.002
H12 0.013 -0.001 0.008
H13 0.021 0.000 0.013
H14 -0.006 -0.001 -0.013
H15 0.238 0.057 0.185
H16 -3.583 0.096 -2.712
H17 -0.002 0.002 -0.005
H18 -0.003 0.004 -0.009

N#CC[C@H]1N[C@@H]1[N+](=O)[O-]:

Positions:
N1 1.466 1.568 -2.582
C2 0.542 1.404 -1.909
C3 -0.609 1.176 -1.033
C4 -0.202 0.476 0.239
N5 -1.245 -0.324 0.878
C6 -0.118 -0.998 0.282
N7 0.902 -1.549 1.199
O8 1.622 -2.418 0.747
O9 0.949 -1.089 2.330
H10 -1.070 2.134 -0.796
H11 -1.349 0.576 -1.559
H12 0.561 1.051 0.949
H13 -1.114 -0.309 1.886
H14 -0.263 -1.645 -0.568

Forces:
N1 0.014 0.009 -0.015
C2 -0.021 -0.004 0.025
C3 0.066 0.066 0.031
C4 1.577 1.219 1.572
N5 0.050 0.088 0.002
C6 0.063 0.015 0.030
N7 -0.037 0.026 -0.003
O8 0.030 -0.036 -0.018
O9 0.006 -0.004 0.026
H10 0.000 -0.014 -0.002
H11 -0.008 -0.020 0.005
H12 -1.737 -1.333 -1.654
H13 -0.008 -0.010 -0.004
H14 0.007 -0.001 0.003